Calculated bond strengths of COc1ccc(C=CN(C)CNC(C)=O)cc1 (gas phase, 298.15 K, from a machine-learned potential, ±0.6 kcal/mol)

{"bond": "C-O", "radicals_formed": "methyl radical ([CH3]) + CC(=O)NCN(C)C=Cc1ccc([O])cc1", "bond_dissociation_enthalpy_kcal_per_mol": 58.2}
{"bond": "C-O", "radicals_formed": "methoxy radical (C[O]) + CC(=O)NCN(C)C=Cc1cc[c]cc1", "bond_dissociation_enthalpy_kcal_per_mol": 101.7}
{"bond": "C-C", "radicals_formed": "COc1cc[c]cc1 + [CH]=CN(C)CNC(C)=O", "bond_dissociation_enthalpy_kcal_per_mol": 118.2}
{"bond": "C-N", "radicals_formed": "[CH]=Cc1ccc(OC)cc1 + C[N]CNC(C)=O", "bond_dissociation_enthalpy_kcal_per_mol": 97.2}
{"bond": "C-N", "radicals_formed": "COc1ccc(C=C[N]CNC(C)=O)cc1 + methyl radical ([CH3])", "bond_dissociation_enthalpy_kcal_per_mol": 65.2}
{"bond": "C-N", "radicals_formed": "C[N]C=Cc1ccc(OC)cc1 + [CH2]NC(C)=O", "bond_dissociation_enthalpy_kcal_per_mol": 60.8}
{"bond": "C-N", "radicals_formed": "[CH2]N(C)C=Cc1ccc(OC)cc1 + CC([NH])=O", "bond_dissociation_enthalpy_kcal_per_mol": 89.1}
{"bond": "C-N", "radicals_formed": "COc1ccc(C=CN(C)C[NH])cc1 + acetyl radical (C[C]=O)", "bond_dissociation_enthalpy_kcal_per_mol": 97.9}
{"bond": "C-C", "radicals_formed": "COc1ccc(C=CN(C)CN[C]=O)cc1 + methyl radical ([CH3])", "bond_dissociation_enthalpy_kcal_per_mol": 88.2}
{"bond": "C-H", "radicals_formed": "[CH2]Oc1ccc(C=CN(C)CNC(C)=O)cc1 + hydrogen atom ([H])", "bond_dissociation_enthalpy_kcal_per_mol": 97.3}
{"bond": "C-H", "radicals_formed": "COc1[c]cc(C=CN(C)CNC(C)=O)cc1 + hydrogen atom ([H])", "bond_dissociation_enthalpy_kcal_per_mol": 112.4}
{"bond": "C-H", "radicals_formed": "COc1c[c]c(C=CN(C)CNC(C)=O)cc1 + hydrogen atom ([H])", "bond_dissociation_enthalpy_kcal_per_mol": 111.6}
{"bond": "C-H", "radicals_formed": "COc1ccc([C]=CN(C)CNC(C)=O)cc1 + hydrogen atom ([H])", "bond_dissociation_enthalpy_kcal_per_mol": 104.2}
{"bond": "C-H", "radicals_formed": "COc1ccc(C=[C]N(C)CNC(C)=O)cc1 + hydrogen atom ([H])", "bond_dissociation_enthalpy_kcal_per_mol": 105.7}
{"bond": "C-H", "radicals_formed": "[CH2]N(C=Cc1ccc(OC)cc1)CNC(C)=O + hydrogen atom ([H])", "bond_dissociation_enthalpy_kcal_per_mol": 92.4}
{"bond": "C-H", "radicals_formed": "COc1ccc(C=CN(C)[CH]NC(C)=O)cc1 + hydrogen atom ([H])", "bond_dissociation_enthalpy_kcal_per_mol": 92.4}
{"bond": "N-H", "radicals_formed": "COc1ccc(C=CN(C)C[N]C(C)=O)cc1 + hydrogen atom ([H])", "bond_dissociation_enthalpy_kcal_per_mol": 106.6}
{"bond": "C-H", "radicals_formed": "[CH2]C(=O)NCN(C)C=Cc1ccc(OC)cc1 + hydrogen atom ([H])", "bond_dissociation_enthalpy_kcal_per_mol": 98.4}